Computed bond strengths (isolated molecules, 298.15 K, some bonds left out, from a machine-learned potential, ±0.02 eV)

**CC(C)C(=N)CCC#N**

bond: radicals formed; bond dissociation enthalpy (eV)
C-C: [CH3] (methyl radical) + C[CH]C(=N)CCC#N; 3.405
C-C: C[CH]C (isopropyl radical) + N#CCC[C]=N; 3.754
C-C: CC(C)[C]=N + [CH2]CC#N; 3.877
C-C: [CH2]C(=N)C(C)C + [CH2]C#N; 3.238
C-C: [CH2]CC(=N)C(C)C + [C]#N; 5.290
C-H: [CH2]C(C)C(=N)CCC#N + [H] (hydrogen atom); 4.414
C-H: C[C](C)C(=N)CCC#N + [H] (hydrogen atom); 3.812
N-H: CC(C)C(=[N])CCC#N + [H] (hydrogen atom); 3.958
C-H: CC(C)C(=N)[CH]CC#N + [H] (hydrogen atom); 3.943
C-H: CC(C)C(=N)C[CH]C#N + [H] (hydrogen atom); 4.056

**CC(C)CC(=N)C#N**

C-C: [CH3] (methyl radical) + C[CH]CC(=N)C#N; 3.857
C-C: C[CH]C (isopropyl radical) + [CH2]C(=N)C#N; 3.432
C-C: [CH2]C(C)C + N#C[C]=N; 3.933
C-C: CC(C)C[C]=N + [C]#N; 4.974
C-H: [CH2]C(C)CC(=N)C#N + [H] (hydrogen atom); 4.421
C-H: C[C](C)CC(=N)C#N + [H] (hydrogen atom); 4.216
C-H: CC(C)[CH]C(=N)C#N + [H] (hydrogen atom); 3.854
N-H: CC(C)CC(=[N])C#N + [H] (hydrogen atom); 4.056

**CC(C)CC(=N)[N+](=O)[O-]**

C-C: [CH3] (methyl radical) + C[CH]CC(=N)[N+](=O)[O-]; 3.849
C-C: C[CH]C (isopropyl radical) + [CH2]C(=N)[N+](=O)[O-]; 3.442
C-C: [CH2]C(C)C + N=[C][N+](=O)[O-]; 4.331
C-H: [CH2]C(C)CC(=N)[N+](=O)[O-] + [H] (hydrogen atom); 4.422
C-H: C[C](C)CC(=N)[N+](=O)[O-] + [H] (hydrogen atom); 4.200
C-H: CC(C)[CH]C(=N)[N+](=O)[O-] + [H] (hydrogen atom); 3.859
N-H: CC(C)CC(=[N])[N+](=O)[O-] + [H] (hydrogen atom); 4.286
C-N: CC(C)C[C]=N + O=[N+][O-]; 2.579

**CC(C)CC=N**

C-C: [CH3] (methyl radical) + C[CH]CC=N; 3.836
C-C: C[CH]C (isopropyl radical) + [CH2]C=N; 3.359
C-C: [CH2]C(C)C + [CH]=N; 3.866
C-H: [CH2]C(C)CC=N + [H] (hydrogen atom); 4.419
C-H: C[C](C)CC=N + [H] (hydrogen atom); 4.193
C-H: CC(C)[CH]C=N + [H] (hydrogen atom); 3.829
C-H: CC(C)C[C]=N + [H] (hydrogen atom); 4.129
N-H: CC(C)CC=[N] + [H] (hydrogen atom); 3.873

**CCC(=N)C(N)=O**

C-C: [CH3] (methyl radical) + [CH2]C(=N)C(N)=O; 3.488
C-C: [CH2]C (ethyl radical) + N=[C]C(N)=O; 4.080
C-C: CC[C]=N + N[C]=O; 3.783
C-N: CCC(=N)[C]=O + [NH2] (amino radical); 4.475
C-H: [CH2]CC(=N)C(N)=O + [H] (hydrogen atom); 4.410
C-H: C[CH]C(=N)C(N)=O + [H] (hydrogen atom); 3.847
N-H: CCC(=[N])C(N)=O + [H] (hydrogen atom); 3.998

**CCC(C)=N**

C-C: [CH3] (methyl radical) + [CH2]C(C)=N; 3.528
C-C: [CH2]C (ethyl radical) + C[C]=N; 3.801
C-C: CC[C]=N + [CH3] (methyl radical); 3.849
C-H: [CH2]CC(C)=N + [H] (hydrogen atom); 4.411
C-H: C[CH]C(C)=N + [H] (hydrogen atom); 3.882
C-H: [CH2]C(=N)CC + [H] (hydrogen atom); 4.057
N-H: CCC(C)=[N] + [H] (hydrogen atom); 3.919

**CCCC(=N)CC#N**

C-C: [CH3] (methyl radical) + [CH2]CC(=N)CC#N; 3.903
C-C: [CH2]C (ethyl radical) + [CH2]C(=N)CC#N; 3.464
C-C: [CH2]CC + N#CC[C]=N; 3.953
C-C: CCC[C]=N + [CH2]C#N; 3.483
C-C: [CH2]C(=N)CCC + [C]#N; 4.815
C-H: [CH2]CCC(=N)CC#N + [H] (hydrogen atom); 4.391
C-H: C[CH]CC(=N)CC#N + [H] (hydrogen atom); 4.277
C-H: CC[CH]C(=N)CC#N + [H] (hydrogen atom); 3.896
N-H: CCCC(=[N])CC#N + [H] (hydrogen atom); 3.973
C-H: CCCC(=N)[CH]C#N + [H] (hydrogen atom); 3.737

**CCCC(=N)CCl**

C-C: [CH3] (methyl radical) + [CH2]CC(=N)CCl; 3.880
C-C: [CH2]C (ethyl radical) + [CH2]C(=N)CCl; 3.474
C-C: [CH2]CC + N=[C]CCl; 3.947
C-C: CCC[C]=N + [CH2]Cl; 3.709
C-Cl: [CH2]C(=N)CCC + [Cl] (chlorine atom); 3.241
C-H: [CH2]CCC(=N)CCl + [H] (hydrogen atom); 4.394
C-H: C[CH]CC(=N)CCl + [H] (hydrogen atom); 4.261
C-H: CC[CH]C(=N)CCl + [H] (hydrogen atom); 3.884
N-H: CCCC(=[N])CCl + [H] (hydrogen atom); 3.956
C-H: CCCC(=N)[CH]Cl + [H] (hydrogen atom); 3.832